Distorted molecules: calculated positions (Å), displacements from the relaxed shape (Å), forces (eV/Å, ±0.009) and work on the way back, half of force times distance (eV); atoms in the order of the SMILES, hydrogens last

**O=C(/C=C/c1ccco1)OCc1ccc(Cl)cc1**

| atom | x (Å) | y (Å) | z (Å) | dx (Å) | dy (Å) | dz (Å) | Fx (eV/Å) | Fy (eV/Å) | Fz (eV/Å) | work (eV) |
| --- | --- | --- | --- | --- | --- | --- | --- | --- | --- | --- |
| O1 | 1.535 | 0.794 | 0.582 | 0.031 | -0.066 | -0.050 | 1.678 | 1.069 | 3.454 | 0.096 |
| C2 | 0.815 | 0.744 | -0.344 | 0.020 | -0.003 | -0.004 | -2.393 | 0.987 | -0.653 | 0.024 |
| C3 | -0.467 | 1.488 | -0.570 | -0.010 | 0.005 | 0.008 | 1.402 | -2.026 | -1.921 | 0.020 |
| C4 | -0.874 | 2.351 | 0.298 | 0.006 | -0.021 | -0.035 | 0.031 | 1.815 | 3.366 | 0.078 |
| C5 | -2.059 | 3.108 | 0.271 | 0.018 | -0.047 | 0.043 | -1.600 | 1.104 | -1.427 | 0.071 |
| C6 | -2.612 | 4.069 | 1.070 | 0.013 | -0.017 | 0.007 | 0.389 | 0.535 | 2.511 | -0.007 |
| C7 | -3.823 | 4.518 | 0.451 | 0.002 | -0.018 | 0.012 | -1.185 | 1.703 | 0.587 | 0.013 |
| C8 | -3.869 | 3.861 | -0.740 | 0.048 | 0.015 | -0.014 | -1.377 | 0.103 | -0.914 | 0.026 |
| O9 | -2.847 | 3.012 | -0.885 | 0.019 | 0.010 | -0.010 | 0.840 | -0.328 | 0.750 | -0.003 |
| O10 | 1.055 | -0.045 | -1.319 | -0.006 | 0.038 | 0.048 | 1.290 | -2.510 | -2.713 | 0.117 |
| C11 | 2.323 | -0.870 | -1.154 | 0.068 | 0.011 | 0.072 | -4.634 | -2.379 | -4.498 | 0.333 |
| C12 | 1.995 | -2.140 | -0.466 | 0.013 | -0.001 | -0.011 | 1.088 | 2.246 | 4.336 | 0.018 |
| C13 | 1.416 | -3.218 | -1.026 | -0.053 | 0.040 | 0.083 | -0.187 | -2.278 | -4.480 | 0.227 |
| C14 | 1.189 | -4.477 | -0.383 | 0.000 | -0.051 | 0.030 | -0.704 | 1.406 | -1.062 | 0.052 |
| C15 | 1.381 | -4.477 | 0.966 | -0.050 | -0.011 | 0.013 | 0.675 | -0.309 | -0.676 | 0.020 |
| Cl16 | 1.182 | -5.957 | 1.828 | 0.094 | -0.039 | -0.006 | -0.083 | 0.059 | 0.311 | 0.006 |
| C17 | 1.946 | -3.361 | 1.567 | 0.001 | 0.006 | -0.060 | 0.639 | 0.727 | 3.793 | 0.111 |
| C18 | 2.248 | -2.132 | 0.995 | 0.031 | 0.072 | 0.078 | -1.800 | -3.898 | -3.999 | 0.324 |
| H19 | -1.009 | 1.274 | -1.485 | -0.007 | -0.008 | 0.003 | 0.088 | -0.002 | 0.167 | 0.000 |
| H20 | -0.309 | 2.556 | 1.225 | -0.024 | 0.033 | 0.000 | 0.019 | -0.417 | -0.658 | 0.007 |
| H21 | -2.241 | 4.420 | 2.115 | -0.030 | 0.018 | 0.110 | -0.598 | -0.841 | -2.230 | 0.121 |
| H22 | -4.578 | 5.318 | 0.853 | -0.055 | 0.051 | 0.050 | 1.736 | -1.857 | -0.958 | 0.119 |
| H23 | -4.585 | 3.848 | -1.594 | 0.054 | 0.007 | -0.072 | 0.695 | 0.182 | 1.059 | 0.019 |
| H24 | 3.020 | -0.255 | -0.821 | -0.003 | 0.028 | -0.077 | 3.083 | 2.211 | 2.027 | 0.052 |
| H25 | 2.515 | -1.123 | -2.223 | -0.032 | -0.014 | 0.024 | 0.055 | 0.365 | 0.699 | -0.005 |
| H26 | 1.304 | -3.214 | -2.236 | 0.018 | 0.003 | -0.061 | 0.075 | 0.079 | 3.032 | 0.092 |
| H27 | 0.799 | -5.336 | -0.939 | 0.006 | -0.040 | -0.023 | 0.229 | 0.439 | 0.289 | 0.011 |
| H28 | 2.145 | -3.502 | 2.670 | 0.020 | -0.078 | -0.020 | -0.209 | 0.312 | -1.244 | 0.002 |
| H29 | 2.648 | -1.316 | 1.476 | 0.048 | 0.018 | 0.045 | 0.757 | 1.504 | 1.053 | -0.055 |

Sum of the work: 1.887 eV. Energy above the relaxed shape: 1.927 eV

**C=C(C)[C@H]1C=C1CN**

| atom | x (Å) | y (Å) | z (Å) | dx (Å) | dy (Å) | dz (Å) | Fx (eV/Å) | Fy (eV/Å) | Fz (eV/Å) | work (eV) |
| --- | --- | --- | --- | --- | --- | --- | --- | --- | --- | --- |
| C1 | -0.528 | -0.974 | 1.767 | 0.000 | 0.000 | 0.000 | -0.045 | -0.097 | 0.890 | 0.000 |
| C2 | 0.641 | -0.590 | 1.248 | 0.000 | 0.000 | 0.000 | -1.894 | -0.341 | 2.164 | 0.000 |
| C3 | 1.810 | -0.204 | 2.103 | 0.000 | 0.000 | 0.000 | 0.087 | 0.040 | -0.401 | 0.000 |
| C4 | 0.663 | -0.521 | -0.171 | -0.209 | -0.021 | 0.055 | 8.738 | 0.951 | -1.187 | 0.956 |
| C5 | -0.070 | -1.148 | -1.205 | 0.000 | 0.000 | 0.000 | -1.994 | -1.313 | -1.176 | 0.000 |
| C6 | -0.164 | 0.140 | -1.119 | 0.000 | 0.000 | 0.000 | -2.048 | 1.123 | -0.912 | 0.000 |
| C7 | -0.829 | 1.421 | -1.452 | 0.000 | 0.000 | 0.000 | 0.058 | -0.062 | -0.142 | 0.000 |
| N8 | -1.967 | 1.323 | -2.354 | 0.000 | 0.000 | 0.000 | -0.001 | 0.052 | -0.057 | 0.000 |
| H9 | -1.359 | -1.252 | 1.134 | 0.000 | 0.000 | 0.000 | -0.026 | 0.013 | -0.011 | 0.000 |
| H10 | -0.676 | -1.018 | 2.837 | 0.000 | 0.000 | 0.000 | -0.095 | -0.083 | 0.040 | 0.000 |
| H11 | 1.571 | -0.272 | 3.162 | 0.000 | 0.000 | 0.000 | -0.088 | -0.029 | -0.070 | 0.000 |
| H12 | 2.664 | -0.852 | 1.897 | 0.000 | 0.000 | 0.000 | -0.015 | 0.019 | -0.027 | 0.000 |
| H13 | 2.127 | 0.817 | 1.881 | 0.000 | 0.000 | 0.000 | 0.010 | -0.013 | -0.015 | 0.000 |
| H14 | 1.920 | -0.398 | -0.502 | 0.000 | 0.000 | 0.000 | -2.746 | -0.283 | 1.011 | 0.000 |
| H15 | -0.423 | -2.091 | -1.579 | 0.000 | 0.000 | 0.000 | 0.039 | 0.026 | -0.120 | 0.000 |
| H16 | -0.092 | 2.099 | -1.886 | 0.000 | 0.000 | 0.000 | -0.004 | 0.030 | -0.002 | 0.000 |
| H17 | -1.155 | 1.888 | -0.520 | 0.000 | 0.000 | 0.000 | 0.024 | -0.037 | 0.000 | 0.000 |
| H18 | -1.677 | 0.903 | -3.228 | 0.000 | 0.000 | 0.000 | -0.015 | 0.013 | 0.014 | 0.000 |
| H19 | -2.666 | 0.709 | -1.958 | 0.000 | 0.000 | 0.000 | 0.016 | -0.010 | 0.002 | 0.000 |

Sum of the work: 0.956 eV. Energy above the relaxed shape: 1.091 eV

**C[S@](=O)CSCc1ccc(F)cc1**

| atom | x (Å) | y (Å) | z (Å) | dx (Å) | dy (Å) | dz (Å) | Fx (eV/Å) | Fy (eV/Å) | Fz (eV/Å) | work (eV) |
| --- | --- | --- | --- | --- | --- | --- | --- | --- | --- | --- |
| C1 | 1.284 | -1.844 | -3.332 | 0.000 | 0.000 | 0.000 | -0.002 | 0.021 | -0.002 | 0.000 |
| S2 | -0.171 | -1.348 | -2.414 | 0.000 | 0.000 | 0.000 | 0.015 | 0.030 | -0.006 | 0.000 |
| O3 | -0.308 | 0.120 | -2.604 | 0.000 | 0.000 | 0.000 | 0.006 | -0.027 | 0.006 | 0.000 |
| C4 | 0.496 | -1.618 | -0.740 | 0.000 | 0.000 | 0.000 | -0.030 | 0.018 | -0.007 | 0.000 |
| S5 | 1.966 | -0.700 | -0.290 | 0.000 | 0.000 | 0.000 | 0.003 | 0.016 | 0.008 | 0.000 |
| C6 | 1.285 | 0.977 | -0.040 | 0.000 | 0.000 | 0.000 | 0.066 | -0.060 | 0.204 | 0.000 |
| C7 | 0.125 | 1.012 | 0.908 | 0.000 | 0.000 | 0.000 | -1.135 | 0.400 | -1.991 | 0.000 |
| C8 | -1.165 | 1.222 | 0.424 | 0.000 | 0.000 | 0.000 | -0.190 | 0.083 | -0.466 | 0.000 |
| C9 | -2.255 | 1.246 | 1.289 | 0.000 | 0.000 | 0.000 | -0.020 | 0.003 | -0.027 | 0.000 |
| C10 | -2.030 | 1.054 | 2.638 | 0.000 | 0.000 | 0.000 | -0.370 | 0.007 | 0.247 | 0.000 |
| F11 | -3.075 | 1.075 | 3.482 | 0.000 | 0.000 | 0.000 | -0.071 | 0.014 | -0.023 | 0.000 |
| C12 | -0.763 | 0.837 | 3.154 | 0.000 | 0.000 | 0.000 | -2.326 | 0.199 | 0.734 | 0.000 |
| C13 | 0.213 | 0.832 | 2.239 | -0.099 | 0.017 | -0.038 | 6.221 | -1.060 | 2.251 | 0.360 |
| H14 | 1.470 | -2.904 | -3.168 | 0.000 | 0.000 | 0.000 | 0.003 | -0.015 | 0.006 | 0.000 |
| H15 | 1.058 | -1.660 | -4.379 | 0.000 | 0.000 | 0.000 | -0.003 | -0.005 | -0.001 | 0.000 |
| H16 | 2.127 | -1.237 | -3.006 | 0.000 | 0.000 | 0.000 | -0.007 | -0.005 | 0.002 | 0.000 |
| H17 | -0.324 | -1.377 | -0.062 | 0.000 | 0.000 | 0.000 | 0.002 | -0.004 | -0.004 | 0.000 |
| H18 | 0.722 | -2.680 | -0.653 | 0.000 | 0.000 | 0.000 | 0.009 | -0.013 | 0.004 | 0.000 |
| H19 | 2.135 | 1.531 | 0.357 | 0.000 | 0.000 | 0.000 | 0.003 | 0.001 | 0.022 | 0.000 |
| H20 | 1.010 | 1.384 | -1.007 | 0.000 | 0.000 | 0.000 | -0.041 | 0.003 | 0.014 | 0.000 |
| H21 | -1.313 | 1.353 | -0.641 | 0.000 | 0.000 | 0.000 | -0.062 | 0.009 | -0.002 | 0.000 |
| H22 | -3.260 | 1.409 | 0.930 | 0.000 | 0.000 | 0.000 | 0.010 | -0.002 | 0.008 | 0.000 |
| H23 | -0.636 | 0.693 | 4.217 | 0.000 | 0.000 | 0.000 | 0.186 | -0.013 | -0.094 | 0.000 |
| H24 | 1.309 | 0.637 | 2.658 | 0.000 | 0.000 | 0.000 | -2.267 | 0.404 | -0.884 | 0.000 |

Sum of the work: 0.360 eV. Energy above the relaxed shape: 0.378 eV

**N#CC[C@H]1C[C@@H]1/C=C\C=O**

| atom | x (Å) | y (Å) | z (Å) | dx (Å) | dy (Å) | dz (Å) | Fx (eV/Å) | Fy (eV/Å) | Fz (eV/Å) | work (eV) |
| --- | --- | --- | --- | --- | --- | --- | --- | --- | --- | --- |
| N1 | 0.161 | -0.743 | 4.512 | 0.033 | -0.008 | -0.017 | -1.546 | 1.657 | -4.597 | -0.007 |
| C2 | -0.216 | -0.343 | 3.434 | 0.004 | 0.015 | -0.059 | 2.825 | -2.887 | 8.729 | 0.274 |
| C3 | -0.648 | 0.104 | 2.231 | -0.019 | -0.015 | 0.062 | -0.328 | 2.370 | -4.609 | 0.158 |
| C4 | 0.419 | -0.145 | 1.149 | -0.006 | 0.024 | 0.021 | 1.232 | -0.580 | 0.314 | 0.007 |
| C5 | 0.464 | -1.486 | 0.454 | 0.008 | 0.011 | -0.003 | -1.232 | -0.668 | 1.380 | 0.011 |
| C6 | -0.042 | -0.318 | -0.263 | -0.019 | -0.038 | 0.050 | -1.127 | 1.477 | -1.570 | 0.057 |
| C7 | 0.769 | 0.231 | -1.340 | -0.090 | -0.037 | 0.004 | 3.276 | 0.640 | -0.288 | 0.160 |
| C8 | 0.420 | 0.925 | -2.461 | -0.081 | 0.046 | 0.026 | 4.334 | -0.150 | 0.089 | 0.178 |
| C9 | -0.876 | 1.143 | -2.968 | 0.001 | 0.014 | -0.032 | -1.260 | -0.277 | 0.881 | 0.017 |
| O10 | -1.902 | 0.821 | -2.398 | -0.015 | -0.051 | -0.085 | -0.399 | -0.044 | 0.022 | -0.003 |
| H11 | -0.793 | 1.217 | 2.194 | 0.038 | 0.029 | -0.040 | -0.280 | -0.978 | 0.457 | 0.029 |
| H12 | -1.569 | -0.402 | 1.957 | -0.005 | -0.027 | 0.057 | -0.182 | 0.117 | -0.163 | 0.006 |
| H13 | 1.434 | 0.279 | 1.327 | 0.057 | -0.035 | 0.029 | -1.126 | -0.028 | -0.112 | 0.033 |
| H14 | -0.283 | -2.194 | 0.791 | 0.010 | 0.029 | 0.059 | 0.076 | -0.108 | -0.078 | 0.003 |
| H15 | 1.384 | -1.925 | 0.175 | -0.034 | -0.017 | -0.014 | 0.819 | -0.137 | -0.221 | 0.011 |
| H16 | -1.104 | -0.148 | -0.465 | -0.021 | 0.053 | 0.032 | 0.280 | -0.505 | 0.329 | 0.011 |
| H17 | 1.961 | 0.114 | -1.185 | 0.040 | -0.041 | -0.034 | -2.809 | 0.245 | -0.269 | 0.057 |
| H18 | 1.340 | 1.325 | -3.101 | 0.063 | 0.102 | 0.057 | -2.244 | -0.918 | 1.275 | 0.081 |
| H19 | -0.898 | 1.621 | -3.906 | 0.058 | 0.023 | 0.026 | -0.306 | 0.774 | -1.569 | 0.020 |

Sum of the work: 1.101 eV. Energy above the relaxed shape: 1.109 eV